## Reaction enthalpies from bond strengths (calculated, gas phase, 298.15 K, bond dissociation enthalpies in kJ/mol, machine-learned potential, ±2 kJ/mol)

CC#CC1CC1C(C)=O + O -> CC#CO + CC(=O)C1CC1
Broken: C-C in CC#CC1CC1C(C)=O 561, O-H in O 496
Formed: C-O in CC#CO 504, C-H in CC(=O)C1CC1 458
ΔH = 1057 - 962 = 95 kJ/mol